## Bond strengths of NCCC(O)O (calculated, gas phase, 298.15 K, machine-learned potential, ±0.4 kcal/mol)

| bond | radicals formed | bond dissociation enthalpy (kcal/mol) |
| --- | --- | --- |
| C-C | [CH2]N + [CH2]C(O)O | 87.1 |
| C-N | [NH2] (amino radical) + [CH2]CC(O)O | 88.7 |
| C-H | N[CH]CC(O)O + [H] (hydrogen atom) | 93.3 |
| C-H | NCC[C](O)O + [H] (hydrogen atom) | 93.9 |
| C-C | [CH2]CN + O[CH]O | 95.0 |
| C-O | NCC[CH]O + [OH] (hydroxyl radical) | 98.9 |
| N-H | [NH]CCC(O)O + [H] (hydrogen atom) | 100.4 |
| C-H | NC[CH]C(O)O + [H] (hydrogen atom) | 101.8 |
| O-H | NCCC([O])O + [H] (hydrogen atom) | 107.6 |